# Geometry, computed (gas phase, Å, at the energy minimum)

17
C7H8BrN
C 0.532 1.605 -1.909
C -0.938 -0.964 -0.041
Br -1.044 -1.127 4.087
H -1.518 -1.305 -0.886
H -2.255 -1.807 1.449
C -0.566 -0.785 2.296
H 0.913 1.861 -2.896
H 1.215 0.299 2.820
H 1.770 -0.141 -1.696
C 0.713 0.116 -1.624
H -0.522 1.882 -1.867
C 0.235 -0.241 -0.247
H 1.067 2.194 -1.167
C -1.352 -1.246 1.254
C 0.590 -0.067 2.016
H 0.175 -0.478 -2.363
N 0.984 0.201 0.773

Structure: CCc1ccc(Br)cn1

23
C12H10O
C 1.009 -0.393 -1.193
C -2.659 0.060 -1.327
H -1.155 -0.156 -2.714
H 4.820 -0.780 2.382
C 1.889 -0.455 1.042
H -5.501 3.520 -0.461
H 0.452 -0.251 2.612
O 2.869 -0.555 1.977
C -5.045 2.575 -0.616
H -1.475 -0.044 1.069
C 0.592 -0.289 1.541
C -3.916 0.222 -0.980
C 4.190 -0.720 1.501
C 2.099 -0.508 -0.330
H 1.178 -0.433 -2.261
C -4.513 1.505 -0.789
H -4.545 -0.648 -0.826
C -1.401 -0.106 -1.658
C -0.284 -0.226 -0.713
C -0.476 -0.176 0.675
H 4.288 -1.638 0.920
H 3.088 -0.635 -0.741
H 4.498 0.131 0.891

Structure: C#CC=C=Cc1ccc(OC)cc1